# Computed conformers of CS(=O)(=O)c1cnc(NC(=O)Nc2c[nH]nn2)c(CN)c1 (gas phase, atoms numbered as in the SMILES, hydrogens last, from a machine-learned potential, ±0.1 kcal/mol)

conformer: shape | energy above the lowest (kcal/mol)
- 1: C1-S2-C5-C6 89°; N7-C8-N9-C10 -5°; C8-N9-C10-O11 177°; N9-C10-N12-C13 -179°; C10-N12-C13-C14 0°; hydrogen bond N9-H···N20 2.01 Å; hydrogen bond N12-H···N7 1.92 Å | 0.00
- 2: C1-S2-C5-C6 -89°; N7-C8-N9-C10 -3°; C8-N9-C10-O11 177°; N9-C10-N12-C13 -179°; C10-N12-C13-C14 2°; hydrogen bond N9-H···N20 2.02 Å; hydrogen bond N12-H···N7 1.91 Å | 0.03
- 3: C1-S2-C5-C6 94°; N7-C8-N9-C10 0°; C8-N9-C10-O11 180°; N9-C10-N12-C13 180°; C10-N12-C13-C14 0°; hydrogen bond N12-H···N7 1.90 Å | 3.70